Geometry (calculated, isolated molecules, Å, at the energy minimum)

39
C17H18N4
H 1.39 -1.53 -4.68
H -3.30 1.32 4.12
H 0.39 0.76 2.03
H -2.93 3.76 4.14
H 2.69 0.39 -3.68
C -1.50 0.88 3.04
C -1.05 3.63 3.10
H -0.12 1.47 -3.10
H -0.01 -2.19 -3.83
H 1.61 -2.48 -3.21
C 0.97 -1.74 -3.69
C -0.88 -1.20 1.01
H 0.92 -3.13 2.22
C -0.11 2.78 2.52
C -0.02 0.54 -3.64
H 2.94 -0.49 -2.18
N -0.86 -0.17 -1.18
N 1.08 -2.73 1.32
C -2.42 1.73 3.66
C 0.30 -1.86 0.64
H -1.01 0.13 -3.80
C 0.90 -1.64 -0.60
C -2.20 3.11 3.68
H 0.44 0.74 -4.61
N 2.16 -3.11 0.59
H 2.19 1.10 -2.14
H -2.36 -0.90 3.95
C -0.34 1.41 2.48
N -1.49 -1.50 2.24
H -0.88 4.70 3.12
H 0.79 3.19 2.09
C 2.07 -2.47 -0.55
C -1.80 -0.57 3.07
C 0.27 -0.75 -1.51
H 2.83 -2.62 -1.30
H -2.36 0.12 0.23
C 0.87 -0.45 -2.88
C 2.26 0.17 -2.70
C -1.42 -0.39 0.04

Structure: CC(C)(C)c1ncc(/N=C\c2ccccc2)c2[nH]ncc12

27
C8H11N7O
H 3.40 0.01 2.13
H 2.74 -1.70 0.36
H 1.08 -2.30 0.30
H 2.13 -2.77 1.63
H -4.85 -0.05 -4.89
N -3.45 -0.23 -3.41
C 2.52 -0.27 2.71
H 2.79 -1.08 3.39
N 1.53 1.56 0.78
C 1.86 -1.95 0.96
C 0.83 2.17 -0.24
H 2.21 0.59 3.29
C 1.40 -0.74 1.79
H -0.64 -1.47 1.97
O 0.04 0.12 -0.04
C 0.17 -1.13 2.61
C 1.03 0.36 0.86
N -3.75 1.65 -4.57
N -4.11 0.39 -4.36
N -1.71 0.47 -1.99
N -0.99 1.48 -1.74
C -0.08 1.29 -0.73
C -2.62 0.73 -3.02
H 0.43 -1.93 3.30
H 1.00 3.18 -0.55
N -2.79 1.88 -3.72
H -0.19 -0.28 3.19

Structure: CC(C)(C)c1ncc(/N=N/c2nn[nH]n2)o1

27
C8H11N7O
C 0.54 -1.04 -0.25
N -2.75 1.83 -1.21
C 1.53 -0.14 0.42
N -3.40 -0.47 -1.49
C 1.70 1.13 -0.42
C -1.37 -1.54 -1.12
H 2.08 0.89 -1.41
H 0.01 0.73 1.73
H 3.57 -0.21 1.07
H -2.34 3.50 -0.09
N -2.69 1.83 1.02
N -2.55 2.52 -0.09
H 1.68 0.90 2.31
H -0.74 -3.59 -1.58
H 0.76 1.66 -0.53
O -0.67 -0.51 -0.53
C 0.98 0.23 1.81
C 2.86 -0.87 0.56
H 0.85 -0.66 2.42
C -3.00 0.64 -0.70
N 0.68 -2.28 -0.60
H 2.42 1.79 0.07
H 2.75 -1.78 1.15
N -2.65 -1.46 -1.61
H 3.26 -1.14 -0.41
C -0.53 -2.61 -1.17
N -2.99 0.61 0.65

Structure: CC(C)(C)c1ncc(/N=N\c2nn[nH]n2)o1